Tautomeric equilibria (calculated, gas phase, 298.15 K, machine-learned potential, ±0.4 kcal/mol):

| tautomer A | tautomer B | ΔH (A to B) (kcal/mol) | ΔG (A to B) (kcal/mol) | B at equilibrium (%) |
| --- | --- | --- | --- | --- |
| NC(=O)N1CCC(F)C1 | N=C(O)N1CCC(F)C1 | 14.9 | 15.0 | <1 |